Bond lengths and angles, calculated (gas phase, atoms numbered as in the SMILES, hydrogens last):

C/N=C(/CBr)C(=O)O:

bond,length (Å)
C1-N2,1.453
N2=C3,1.269
C3-C4,1.495
C4-Br5,1.950
C3-C6,1.511
C6=O7,1.201
C6-O8,1.346

angle,value (degrees)
C1-N2-C3,121.9
N2-C3-C4,118.5
N2-C3-C6,124.6
C4-C3-C6,116.9
C3-C4-Br5,109.2
C3-C6-O7,125.2
C3-C6-O8,111.2
O7-C6-O8,123.6

COc1cc(C(C)=O)on1:

bond,length (Å)
C1-O2,1.430
O2-C3,1.330
C3:C4,1.420
C4:C5,1.354
C5-C6,1.483
C6-C7,1.500
C6=O8,1.212
C5:O9,1.348
O9:N10,1.393
N10:C3,1.313

angle,value (degrees)
C1-O2-C3,114.7
O2-C3-C4,124.2
O2-C3-N10,123.0
C4-C3-N10,112.7
C3-C4-C5,102.7
C4-C5-C6,131.4
C4-C5-O9,110.8
C6-C5-O9,117.9
C5-C6-C7,117.1
C5-C6-O8,119.1
C7-C6-O8,123.8
C5-O9-N10,108.7
O9-N10-C3,105.0

CC(=O)[C@H]1C(=O)N[C@H]1CCl:

bond,length (Å)
C1-C2,1.501
C2=O3,1.211
C2-C4,1.509
C4-C5,1.551
C5=O6,1.201
C5-N7,1.361
N7-C8,1.464
C8-C9,1.509
C9-Cl10,1.793
C8-C4,1.555

angle,value (degrees)
C1-C2-O3,123.2
C1-C2-C4,114.8
O3-C2-C4,122.0
C2-C4-C5,116.6
C2-C4-C8,121.8
C5-C4-C8,85.5
C4-C5-O6,135.2
C4-C5-N7,90.9
O6-C5-N7,134.0
C5-N7-C8,96.5
N7-C8-C9,113.5
N7-C8-C4,87.0
C9-C8-C4,118.7
C8-C9-Cl10,108.0

C[C@H]1CC[C@H]([C@H](C)c2cocn2)[C@@H](C(C)(C)C)C1:

bond,length (Å)
C1-C2,1.521
C2-C3,1.538
C3-C4,1.530
C4-C5,1.530
C5-C6,1.547
C6-C7,1.530
C6-C8,1.494
C8:C9,1.351
C9:O10,1.371
O10:C11,1.348
C11:N12,1.288
C5-C13,1.556
C13-C14,1.553
C14-C15,1.530
C14-C16,1.530
C14-C17,1.530
C13-C18,1.538
C18-C2,1.524
N12:C8,1.398

angle,value (degrees)
C1-C2-C3,111.3
C1-C2-C18,111.7
C3-C2-C18,109.9
C2-C3-C4,112.2
C3-C4-C5,112.3
C4-C5-C6,111.6
C4-C5-C13,110.0
C6-C5-C13,112.9
C5-C6-C7,112.6
C5-C6-C8,110.5
C7-C6-C8,108.5
C6-C8-C9,130.4
C6-C8-N12,121.4
C9-C8-N12,108.2

CC(=O)CCC(=O)/C=C(/O)CCl:

bond,length (Å)
C1-C2,1.502
C2=O3,1.211
C2-C4,1.517
C4-C5,1.514
C5-C6,1.514
C6=O7,1.226
C6-C8,1.455
C8=C9,1.349
C9-O10,1.338
C9-C11,1.511
C11-Cl12,1.790

angle,value (degrees)
C1-C2-O3,122.4
C1-C2-C4,116.5
O3-C2-C4,121.1
C2-C4-C5,111.5
C4-C5-C6,111.2
C5-C6-O7,120.6
C5-C6-C8,116.1
O7-C6-C8,123.3
C6-C8-C9,123.1
C8-C9-O10,118.8
C8-C9-C11,122.7
O10-C9-C11,118.5
C9-C11-Cl12,112.0

C[C@H]1N(CCO)CO[C@H]2CCCC[C@]12CN:

bond,length (Å)
C1-C2,1.526
C2-N3,1.474
N3-C4,1.462
C4-C5,1.522
C5-O6,1.412
N3-C7,1.456
C7-O8,1.395
O8-C9,1.420
C9-C10,1.513
C10-C11,1.526
C11-C12,1.525
C12-C13,1.526
C13-C14,1.533
C14-C15,1.542
C15-N16,1.468
C14-C2,1.550
C14-C9,1.537

angle,value (degrees)
C1-C2-N3,110.7
C1-C2-C14,113.4
N3-C2-C14,108.9
C2-N3-C4,114.5
C2-N3-C7,110.8
C4-N3-C7,108.8
N3-C4-C5,110.0
C4-C5-O6,110.2
N3-C7-O8,112.4
C7-O8-C9,109.4
O8-C9-C10,109.3
O8-C9-C14,110.6
C10-C9-C14,114.9
C9-C10-C11,109.9